# Bond strengths (calculated, gas phase, 298.15 K, machine-learned potential, ±0.5 kcal/mol)

## CN(C)c1cc(Cl)no1

| bond | radicals formed | bond dissociation enthalpy (kcal/mol) |
| --- | --- | --- |
| C-N | [CH3] + C[N]c1cc(Cl)no1 | 69.8 |
| C-H | [CH2]N(C)c1cc(Cl)no1 + [H] | 92.7 |
| C-Cl | CN(C)c1c[c]no1 + [Cl] | 97.7 |
| C-N | C[N]C + Clc1c[c]on1 | 106.8 |
| C-H | CN(C)c1[c]c(Cl)no1 + [H] | 122.6 |

## C=Cc1nc[nH]n1

| bond | radicals formed | bond dissociation enthalpy (kcal/mol) |
| --- | --- | --- |
| N-H | C=CC1=N[N]C=N1 + [H] | 101.5 |
| C-H | C=[C]c1nc[nH]n1 + [H] | 111.8 |
| C-H | [CH]=Cc1nc[nH]n1 + [H] | 112.7 |
| C-H | C=Cc1n[c][nH]n1 + [H] | 118.0 |
| C-C | [CH]=C + [c]1nc[nH]n1 | 124.6 |

## CN(C)C=CN(C)C

| bond | radicals formed | bond dissociation enthalpy (kcal/mol) |
| --- | --- | --- |
| C-N | [CH3] + C[N]C=CN(C)C | 59.2 |
| C-H | [CH2]N(C)C=CN(C)C + [H] | 90.7 |
| C-N | C[N]C + [CH]=CN(C)C | 91.8 |
| C-H | CN(C)[C]=CN(C)C + [H] | 104.4 |